Heats of reaction (calculated, isolated molecules, 298.15 K, from a machine-learned potential, ±0.03 eV)

| reaction | type | reaction enthalpy (eV) |
| --- | --- | --- |
| S=COc1ccccc1 + O[N+](=O)[O-] = O=[N+]([O-])c1cccc(OC=S)c1 + O | nitration of the aromatic ring with nitric acid | -1.263 |
| S=COc1ccccc1 + O[N+](=O)[O-] = O=[N+]([O-])c1ccccc1OC=S + O | nitration of the aromatic ring with nitric acid | -1.070 |
| S=COc1ccccc1 + ClCl = S=COc1cccc(Cl)c1 + Cl | chlorination of the aromatic ring | -1.243 |
| S=COc1ccccc1 + ClCl = S=COc1ccc(Cl)cc1 + Cl | chlorination of the aromatic ring | -1.243 |
| S=Cc1ccccc1 + O[N+](=O)[O-] = O=[N+]([O-])c1cccc(C=S)c1 + O | nitration of the aromatic ring with nitric acid | -1.265 |
| S=Cc1ccccc1 + ClCl = S=Cc1ccc(Cl)cc1 + Cl | chlorination of the aromatic ring | -1.268 |
| S=Cc1ccccc1 + ClCl = S=Cc1cccc(Cl)c1 + Cl | chlorination of the aromatic ring | -1.248 |
| S=Cc1ccccc1 + C = C=S + Cc1ccccc1 | exchange of groups with methane | 0.509 |
| S=Cc1ccccc1 + O[N+](=O)[O-] = O=[N+]([O-])c1ccc(C=S)cc1 + O | nitration of the aromatic ring with nitric acid | -1.258 |